**Conformers (calculated, gas phase, atoms numbered as in the SMILES, hydrogens last, ±0.1 kcal/mol)**

CC(C)(C)/C=C\[C@H]1C[C@@H]1Cc1ccccc1

conformer: shape, relative energy (kcal/mol)
1: C1-C2-C5-C6 178°; C5-C6-C7-C8 156°; C8-C9-C10-C11 -139°; C9-C10-C11-C12 -56°, 0.00
2: C1-C2-C5-C6 -179°; C5-C6-C7-C8 145°; C8-C9-C10-C11 -152°; C9-C10-C11-C12 -80°, 0.09
3: C1-C2-C5-C6 -27°; C5-C6-C7-C8 169°; C8-C9-C10-C11 -143°; C9-C10-C11-C12 -68°, 0.42
4: C1-C2-C5-C6 179°; C5-C6-C7-C8 148°; C8-C9-C10-C11 87°; C9-C10-C11-C12 -80°, 0.70

C=C[C@H]1[C@@H](Br)[C@]1(F)SCOC

1: C1-C2-C3-C4 144°; C4-C6-S8-C9 69°; C6-S8-C9-O10 -77°; S8-C9-O10-C11 -73°, 0.00
2: C1-C2-C3-C4 149°; C4-C6-S8-C9 -138°; C6-S8-C9-O10 75°; S8-C9-O10-C11 71°, 0.22
3: C1-C2-C3-C4 143°; C4-C6-S8-C9 -133°; C6-S8-C9-O10 -61°; S8-C9-O10-C11 -65°, 0.76
4: C1-C2-C3-C4 -124°; C4-C6-S8-C9 -131°; C6-S8-C9-O10 -58°; S8-C9-O10-C11 -67°, 1.96
5: C1-C2-C3-C4 -117°; C4-C6-S8-C9 71°; C6-S8-C9-O10 -76°; S8-C9-O10-C11 -72°, 2.03

C=CO[C@H](/C=C/C(F)(F)F)c1ccc(C#N)cc1

1: C1-C2-O3-C4 -3°; C2-O3-C4-C5 -165°; O3-C4-C5-C6 -1°; C5-C6-C7-F8 -1°; O3-C4-C11-C12 -144°, 0.00
2: C1-C2-O3-C4 -3°; C2-O3-C4-C5 -162°; O3-C4-C5-C6 -128°; C5-C6-C7-F8 2°; O3-C4-C11-C12 34°, 0.49
3: C1-C2-O3-C4 8°; C2-O3-C4-C5 -82°; O3-C4-C5-C6 -6°; C5-C6-C7-F8 -121°; O3-C4-C11-C12 -137°, 1.00
4: C1-C2-O3-C4 -168°; C2-O3-C4-C5 -171°; O3-C4-C5-C6 -1°; C5-C6-C7-F8 -2°; O3-C4-C11-C12 -140°, 1.40
5: C1-C2-O3-C4 1°; C2-O3-C4-C5 -80°; O3-C4-C5-C6 -130°; C5-C6-C7-F8 -119°; O3-C4-C11-C12 -145°, 1.74

C=CO[C@H](/C=C\C(F)(F)F)c1ccc(C#N)cc1

1: C1-C2-O3-C4 -3°; C2-O3-C4-C5 -166°; O3-C4-C5-C6 135°; C5-C6-C7-F8 144°; O3-C4-C11-C12 -150°, 0.00
2: C1-C2-O3-C4 0°; C2-O3-C4-C5 -78°; O3-C4-C5-C6 138°; C5-C6-C7-F8 -110°; O3-C4-C11-C12 9°, 0.19
3: C1-C2-O3-C4 1°; C2-O3-C4-C5 -77°; O3-C4-C5-C6 139°; C5-C6-C7-F8 -98°; O3-C4-C11-C12 35°, 0.19

O=C(C[SiH3])SCS

1: O1-C2-C3-Si4 82°; O1-C2-S5-C6 -3°; C2-S5-C6-S7 -75°; S5-C6-S7-H15 74°, 0.00
2: O1-C2-C3-Si4 77°; O1-C2-S5-C6 -3°; C2-S5-C6-S7 -76°; S5-C6-S7-H15 75°, 0.02
3: O1-C2-C3-Si4 73°; O1-C2-S5-C6 -2°; C2-S5-C6-S7 77°; S5-C6-S7-H15 -73°, 0.17
4: O1-C2-C3-Si4 -3°; O1-C2-S5-C6 -1°; C2-S5-C6-S7 -76°; S5-C6-S7-H15 73°, 1.25
5: O1-C2-C3-Si4 -76°; O1-C2-S5-C6 3°; C2-S5-C6-S7 176°; S5-C6-S7-H15 -67°, 1.85

CN(C)c1onc(C#Cc2cnon2)c1Cc1cnc[nH]1

1: C1-N2-C4-O5 126°; C7-C15-C16-C17 32°; C15-C16-C17-C18 -124°, 0.00
2: C1-N2-C4-O5 -9°; C7-C15-C16-C17 -85°; C15-C16-C17-C18 -116°, 0.77
3: C1-N2-C4-O5 -130°; C7-C15-C16-C17 -109°; C15-C16-C17-C18 136°, 1.60
4: C1-N2-C4-O5 19°; C7-C15-C16-C17 102°; C15-C16-C17-C18 9°, 2.04